Conformers of NCc1ccc(C(=O)O)nn1, calculated (isolated molecules, atoms numbered as in the SMILES, hydrogens last, ±0.004 eV)

| conformer | shape | relative energy (eV) |
| --- | --- | --- |
| 1 | H12-N1-C2-C3 166°; N1-C2-C3-C4 -31°; C5-C6-C7-O8 0°; C6-C7-O9-H18 0°; hydrogen bond O9-H···N10 1.98 Å | 0.000 |
| 2 | H12-N1-C2-C3 -58°; N1-C2-C3-C4 179°; C5-C6-C7-O8 0°; C6-C7-O9-H18 0°; hydrogen bond O9-H···N10 1.99 Å | 0.037 |
| 3 | H12-N1-C2-C3 -75°; N1-C2-C3-C4 -31°; C5-C6-C7-O8 0°; C6-C7-O9-H18 -180° | 0.173 |
| 4 | H12-N1-C2-C3 -57°; N1-C2-C3-C4 -179°; C5-C6-C7-O8 1°; C6-C7-O9-H18 -180° | 0.202 |